Conformers (computed, gas phase, atoms numbered as in the SMILES, hydrogens last, from a machine-learned potential, ±0.004 eV)

**CC(=O)O[C@H](CC1CC1)[Si](C)(C)C**

conformer	shape	relative energy (eV)
1	C1-C2-O4-C5 -179°; C2-O4-C5-C6 -139°; O4-C5-C6-C7 66°; C5-C6-C7-C8 152°; O4-C5-Si10-C11 -173°	0.000
2	C1-C2-O4-C5 -177°; C2-O4-C5-C6 71°; O4-C5-C6-C7 48°; C5-C6-C7-C8 -93°; O4-C5-Si10-C11 105°	0.018
3	C1-C2-O4-C5 -180°; C2-O4-C5-C6 -82°; O4-C5-C6-C7 164°; C5-C6-C7-C8 -77°; O4-C5-Si10-C11 65°	0.028
4	C1-C2-O4-C5 -179°; C2-O4-C5-C6 -141°; O4-C5-C6-C7 178°; C5-C6-C7-C8 -76°; O4-C5-Si10-C11 -37°	0.029
5	C1-C2-O4-C5 179°; C2-O4-C5-C6 -80°; O4-C5-C6-C7 -64°; C5-C6-C7-C8 154°; O4-C5-Si10-C11 44°	0.045

**CC(=O)O[C@H](CC1CC1)c1ccccc1**

conformer	shape	relative energy (eV)
1	C1-C2-O4-C5 -176°; C2-O4-C5-C6 -159°; O4-C5-C6-C7 178°; C5-C6-C7-C8 -151°; O4-C5-C10-C11 -127°	0.000
2	C1-C2-O4-C5 -177°; C2-O4-C5-C6 -157°; O4-C5-C6-C7 63°; C5-C6-C7-C8 81°; O4-C5-C10-C11 -128°	0.005
3	C1-C2-O4-C5 179°; C2-O4-C5-C6 -84°; O4-C5-C6-C7 -60°; C5-C6-C7-C8 -157°; O4-C5-C10-C11 -160°	0.036
4	C1-C2-O4-C5 179°; C2-O4-C5-C6 -79°; O4-C5-C6-C7 -60°; C5-C6-C7-C8 87°; O4-C5-C10-C11 26°	0.036

**CC(=O)O[C@H](CC1CCC1)B(O)O**

conformer	shape	relative energy (eV)
1	C1-C2-O4-C5 171°; C2-O4-C5-C6 -159°; O4-C5-C6-C7 -58°; C5-C6-C7-C8 -178°; O4-C5-B11-O12 131°; hydrogen bond O13-H···O3 1.86 Å	0.000
2	C1-C2-O4-C5 179°; C2-O4-C5-C6 -158°; O4-C5-C6-C7 -65°; C5-C6-C7-C8 -180°; O4-C5-B11-O12 13°	0.058
3	C1-C2-O4-C5 176°; C2-O4-C5-C6 -158°; O4-C5-C6-C7 61°; C5-C6-C7-C8 -78°; O4-C5-B11-O12 -60°; hydrogen bond O12-H···O3 1.90 Å	0.062
4	C1-C2-O4-C5 -176°; C2-O4-C5-C6 87°; O4-C5-C6-C7 60°; C5-C6-C7-C8 67°; O4-C5-B11-O12 -54°	0.150
5	C1-C2-O4-C5 -178°; C2-O4-C5-C6 77°; O4-C5-C6-C7 53°; C5-C6-C7-C8 63°; O4-C5-B11-O12 -44°	0.166

**CC(=O)O[C@H](CC1CCC1)C(C)(C)C**

conformer	shape	relative energy (eV)
1	C1-C2-O4-C5 180°; C2-O4-C5-C6 -114°; O4-C5-C6-C7 68°; C5-C6-C7-C8 67°; O4-C5-C11-C12 -56°	0.000
2	C1-C2-O4-C5 -180°; C2-O4-C5-C6 -107°; O4-C5-C6-C7 64°; C5-C6-C7-C8 175°; O4-C5-C11-C12 -57°	0.078
3	C1-C2-O4-C5 178°; C2-O4-C5-C6 -81°; O4-C5-C6-C7 146°; C5-C6-C7-C8 -167°; O4-C5-C11-C12 177°	0.087
4	C1-C2-O4-C5 -180°; C2-O4-C5-C6 -132°; O4-C5-C6-C7 85°; C5-C6-C7-C8 64°; O4-C5-C11-C12 -172°	0.092

**CC(=O)O[C@H](CC1CCC1)C1CC1**

conformer	shape	relative energy (eV)
1	C1-C2-O4-C5 180°; C2-O4-C5-C6 -138°; O4-C5-C6-C7 68°; C5-C6-C7-C8 -177°; O4-C5-C11-C12 -152°	0.000
2	C1-C2-O4-C5 179°; C2-O4-C5-C6 -84°; O4-C5-C6-C7 173°; C5-C6-C7-C8 -169°; O4-C5-C11-C12 -77°	0.006
3	C1-C2-O4-C5 -178°; C2-O4-C5-C6 -141°; O4-C5-C6-C7 67°; C5-C6-C7-C8 75°; O4-C5-C11-C12 -83°	0.027
4	C1-C2-O4-C5 178°; C2-O4-C5-C6 -83°; O4-C5-C6-C7 171°; C5-C6-C7-C8 -167°; O4-C5-C11-C12 -35°	0.055
5	C1-C2-O4-C5 178°; C2-O4-C5-C6 -80°; O4-C5-C6-C7 -59°; C5-C6-C7-C8 176°; O4-C5-C11-C12 -41°	0.057

**CC(=O)O[C@H](CC1CCC1)c1ccccc1**

conformer	shape	relative energy (eV)
1	C1-C2-O4-C5 180°; C2-O4-C5-C6 -84°; O4-C5-C6-C7 174°; C5-C6-C7-C8 -67°; O4-C5-C11-C12 52°	0.000
2	C1-C2-O4-C5 -175°; C2-O4-C5-C6 -158°; O4-C5-C6-C7 64°; C5-C6-C7-C8 171°; O4-C5-C11-C12 -124°	0.003
3	C1-C2-O4-C5 -175°; C2-O4-C5-C6 -158°; O4-C5-C6-C7 177°; C5-C6-C7-C8 -177°; O4-C5-C11-C12 55°	0.004
4	C1-C2-O4-C5 179°; C2-O4-C5-C6 -85°; O4-C5-C6-C7 177°; C5-C6-C7-C8 -178°; O4-C5-C11-C12 -128°	0.016
5	C1-C2-O4-C5 178°; C2-O4-C5-C6 -80°; O4-C5-C6-C7 -58°; C5-C6-C7-C8 74°; O4-C5-C11-C12 -159°	0.020